## Chain link cut from table salt, Na30Cl30, calculated

Root-mean-square spreads of the atoms along three axes (Å): as cut 5.6 × 5.4 × 1.3, relaxed 5.2 × 3.6 × 1.6

Energy released: 22.5 eV, ±2%

---

## Chair cut from lithium fluoride, Li19F19

Root-mean-square spreads of the atoms along three axes (Å): as cut 3.5 × 2.3 × 1.7, relaxed 3.4 × 1.8 × 1.1

Energy released: 19.3 eV, ±2%

---

## Giraffe cut from silver, Ag66

Root-mean-square spreads of the atoms along three axes (Å): as cut 7.2 × 4.1 × 1.8, relaxed 3.5 × 2.9 × 2.3

Energy released: 28.9 eV, error not measured

---

## Pretzel cut from gallium nitride, Ga21N21, heated, 1.5 ps at each temperature

| temperature (K) | bonds left from before heating | pieces | outcome |
| --- | --- | --- | --- |
| 300 | 100% | 1 | bends but holds |
| 700 | 100% | 1 | bends but holds |
| 1100 | 100% | 1 | bends but holds |
| 1600 | 98% | 1 | bends but holds |
| 2200 | 87% | 1 | bends but holds |

Relaxed (Å):
Ga (-7.87, -3.07, -2.07); Ga (-3.39, -0.04, -1.40); N (-8.22, -4.78, -1.92); N (-7.82, -1.34, -2.24); N (-4.74, 0.25, -2.47); N (-1.97, 0.06, -0.41); Ga (-6.83, -5.73, -1.47); Ga (-6.20, -0.66, -2.26); Ga (-0.81, -1.26, -0.23); N (-5.60, -6.91, -1.08); N (1.07, -1.16, 0.05); Ga (-4.16, -6.25, -0.35); Ga (2.38, -0.02, 0.12); N (-2.68, -5.91, 0.51); Ga (-1.75, -4.50, 0.16); N (-0.66, -3.14, -0.00); Ga (1.19, -3.05, 0.29); Ga (4.38, 1.39, 0.21); N (2.45, -4.27, 0.65); N (4.06, 3.07, -0.23); Ga (4.01, -3.55, 0.87); Ga (7.25, 1.79, 0.71); Ga (5.50, 4.14, -0.21); N (5.62, -2.88, 1.09); N (5.98, 0.50, 0.72); N (7.36, 3.49, 0.34); N (6.28, 5.80, -0.50); Ga (6.49, -1.22, 1.03); Ga (7.98, 5.27, 0.05); N (8.19, -1.95, 1.38); N (9.66, 5.85, 0.34); Ga (7.37, -3.68, 1.44); Ga (10.08, 7.44, -0.23); N (7.58, -5.43, 1.64); N (10.73, 9.02, -0.62); Ga (9.22, -5.97, 1.84); Ga (11.62, 9.37, -2.15); N (10.72, -6.84, 2.10); Ga (12.20, -6.00, 1.78); N (13.86, -5.50, 1.52); Ga (14.31, -3.86, 1.24); N (15.06, -2.21, 0.93)

---

## Rocket cut from copper chloride, Cu12Cl12

Root-mean-square spreads of the atoms along three axes (Å): as cut 5.0 × 2.3 × 1.4, relaxed 3.4 × 1.8 × 1.4

Energy released: 16.3 eV, ±2%

As cut (Å):
Cl (-3.99, 3.98, -1.30); Cu (-2.65, -5.33, -2.65); Cu (-2.65, -2.68, -0.01); Cu (-2.64, 0.02, 2.67); Cu (-2.67, -0.02, 7.94); Cu (-2.66, 0.04, 13.28); Cu (-2.66, 2.64, -0.01); Cu (-2.64, 5.35, -2.64); Cl (-1.32, -4.00, -1.35); Cl (-1.31, -1.34, 1.35); Cl (-1.33, -1.32, 6.65); Cl (-1.33, -1.33, 11.94); Cl (-1.35, 1.32, -1.37); Cl (-1.34, 1.30, 3.98); Cl (-1.34, 1.34, 9.31); Cu (0.02, 0.00, 0.00); Cu (-0.01, 0.00, 5.32); Cu (0.00, -0.00, 10.62); Cu (-0.01, 2.67, 2.67); Cu (0.03, 2.65, 7.97); Cl (1.30, -1.33, 9.28); Cl (1.34, 1.32, 1.32); Cl (1.34, 1.34, 6.61); Cl (1.31, 1.32, 11.95)

Relaxed (Å):
Cl -4.08 -0.35 1.13
Cu -0.11 -1.70 -0.75
Cu -0.49 -2.97 1.68
Cu -2.94 1.21 5.08
Cu -2.26 0.97 8.67
Cu 0.36 0.53 9.20
Cu -2.41 -0.14 -0.18
Cu -3.58 1.27 2.43
Cl 0.72 -3.49 0.02
Cl -1.69 -2.48 3.36
Cl -2.78 -0.59 6.23
Cl -1.33 -0.63 9.75
Cl -0.89 0.06 -1.66
Cl -3.31 2.89 3.80
Cl -3.19 2.72 7.84
Cu -1.18 -0.51 2.67
Cu -0.74 -0.47 5.56
Cu 1.59 0.78 6.80
Cu -0.23 2.12 3.90
Cu -1.37 2.88 6.74
Cl 1.33 -0.41 5.03
Cl -0.46 1.35 1.90
Cl 0.42 3.21 5.64
Cl 2.06 1.69 8.69

---

## Windmill cut from magnesium oxide, Mg18O18

Root-mean-square spreads of the atoms along three axes (Å): as cut 3.9 × 3.3 × 1.1, relaxed 3.9 × 2.1 × 1.2

Energy released: 37.9 eV, ±2%

As cut (Å):
Mg (-6.23, 0.00, -2.08); O (-6.24, 2.06, -2.09); O (-4.16, -0.00, -2.06); Mg (-4.17, 0.03, -0.01); Mg (-4.16, 2.11, -2.05); Mg (-2.08, 0.06, -2.08); O (-2.09, -0.04, 0.01); Mg (-0.00, -2.05, -6.24); O (0.03, -2.08, -4.14); Mg (0.02, -2.08, -2.10); O (-0.02, -2.07, 0.00); Mg (0.02, 0.01, -8.31); O (0.01, 0.02, -6.27); Mg (0.01, 0.01, -4.17); O (0.01, 0.00, -2.06); Mg (-0.01, 0.01, -0.01); O (-0.02, 0.02, 2.09); Mg (0.01, 0.02, 4.19); O (-0.00, -0.00, 6.22); O (-0.01, 2.08, 4.17); Mg (0.03, 2.06, 6.25); O (2.10, 0.01, -8.32); Mg (2.09, -0.00, -6.24); O (2.08, 0.02, -4.15); Mg (2.07, 0.04, -2.10); O (2.09, 0.01, 0.02); Mg (2.10, -0.01, 2.07); O (2.11, 2.08, -6.21); Mg (2.06, 2.05, -4.16); O (4.13, 0.01, -6.24); Mg (4.17, 0.03, 0.01); O (4.20, -0.01, 2.05); Mg (6.26, -0.04, 2.12); O (6.22, 2.06, 2.09); O (8.31, -0.01, 2.07); Mg (8.31, 2.12, 2.08)

Relaxed (Å):
Mg (-8.00, 3.57, 0.53); O (-6.31, 3.16, 0.92); O (-3.42, 1.43, 0.09); Mg (-2.16, 1.40, 1.55); Mg (-4.63, 2.49, 1.14); Mg (-2.34, 0.33, -0.93); O (-1.08, -0.01, 0.69); Mg (1.70, -2.11, -5.27); O (1.45, -2.45, -3.46); Mg (2.09, -1.93, -1.79); O (0.88, -1.91, -0.30); Mg (1.73, 0.29, -6.21); O (0.39, -0.66, -5.38); Mg (0.18, -0.78, -3.48); O (-1.04, -0.09, -2.18); Mg (-0.30, -1.71, 1.17); O (0.99, -1.17, 2.44); Mg (0.60, 0.71, 2.04); O (-3.39, 2.55, 2.64); O (-0.61, 1.97, 2.76); Mg (-1.91, 2.95, 3.58); O (3.00, -1.23, -6.38); Mg (4.29, -0.03, -5.78); O (1.79, 0.12, -2.30); Mg (0.38, 0.04, -0.83); O (1.84, 0.72, 0.51); Mg (2.24, -1.21, 0.97); O (3.03, 1.34, -5.31); Mg (2.86, 1.28, -3.44); O (5.87, 0.44, -4.73); Mg (3.15, 0.62, -0.89); O (3.63, -1.38, -0.45); Mg (5.44, -1.54, -0.82); O (4.30, 1.41, -2.20); O (6.69, -0.73, -1.79); Mg (5.92, 0.64, -2.75)